Computed bonds broken and formed (isolated molecules, 298.15 K, bond dissociation enthalpies in kJ/mol, from a machine-learned potential, ±2 kJ/mol):

CCC(=O)CCC(C)=O + N (ammonia) -> CC(=O)CCC(=O)CCN + [H][H] (hydrogen); broken C-H in CCC(=O)CCC(C)=O 425.3, N-H in N (ammonia) 448.6; formed C-N in CC(=O)CCC(=O)CCN 361.9, H-H in [H][H] (hydrogen) 435.4; ΔH 873.9 - 797.3 = 76.6 kJ/mol

CCC(=O)COS(C)(=O)=O + Br (hydrogen bromide) -> CBr (bromomethane) + CC(=O)COS(C)(=O)=O; broken C-C in CCC(=O)COS(C)(=O)=O 356.1, Br-H in Br (hydrogen bromide) 364.7; formed C-Br in CBr (bromomethane) 293.5, C-H in CC(=O)COS(C)(=O)=O 405.3; ΔH 720.8 - 698.8 = 22.0 kJ/mol